**Computed isomers (gas phase, 298.15 K, ±1.3 kJ/mol)**

C9H12S2Si

isomer                          ΔH relative to the lowest isomer listed (kJ/mol)
C=C[C@@H](S/C=C/[SiH3])c1cccs1  13
C=C[C@@H]([SiH3])S/C=C/c1cccs1  0

C14H15N7O

isomer                                            ΔH relative to the lowest isomer listed (kJ/mol)
C(#Cn1ncnn1)c1nncnc1O[C@@H]1CC[C@H]2CC[C@H]2C1    3
C(#Cn1ncnn1)c1nncnc1O[C@@H]1CC[C@H]2CC[C@@H]2C1   25
C(#Cn1ncnn1)c1nncnc1O[C@@H]1CC[C@@H]2CC[C@@H]2C1  0
C(#Cn1ncnn1)c1nncnc1O[C@@H]1CC[C@@H]2CC[C@H]2C1   24

C15H25N3O3

isomer                                                       ΔH relative to the lowest isomer listed (kJ/mol)
CC(=O)[C@@]12C[C@@H](NC(=O)[C@H]3CCOC[C@@H]3C)NC[C@@H]1CN2   5
CC(=O)[C@@]12C[C@H](NC(=O)[C@@H]3CCOC[C@@H]3C)NC[C@@H]1CN2   0
CC(=O)[C@@]12C[C@@H](NC(=O)[C@@H]3CCOC[C@@H]3C)NC[C@H]1CN2   63
CC(=O)[C@@]12C[C@@H](NC(=O)[C@@H]3CCOC[C@@H]3C)NC[C@@H]1CN2  5